**Conformers of CC(C)(C)[C@@H]1C[C@H]2[C@H](Br)NCC[C@@H]2C(F)(F)CO1 (calculated, isolated molecules, atoms numbered as in the SMILES, hydrogens last, machine-learned potential, ±0.004 eV)**

conformer: shape, energy above the lowest (eV)
- 1: C1-C2-C5-C6 -172°, 0.000
- 2: C1-C2-C5-C6 64°, 0.123
- 3: C1-C2-C5-C6 -55°; C6 on C7 equatorial; Br9 on C8 equatorial; C14 on C13 equatorial, 0.166
- 4: C1-C2-C5-C6 63°; C6 on C7 equatorial; Br9 on C8 equatorial; C14 on C13 equatorial, 0.245
- 5: C1-C2-C5-C6 -177°; C6 on C7 equatorial; Br9 on C8 equatorial; C14 on C13 equatorial, 0.273